Distorted molecules: computed positions (Å) and forces (kJ/mol/Å, ±0.9); atoms in the order of the SMILES, hydrogens last

**COC(C)(OC)c1ccccc1**

Energy above the relaxed shape: 686.7 kJ/mol

atom x y z Fx Fy Fz
C1 -1.804 -2.144 -0.829 -1057.0 -425.8 182.9
O2 -0.922 -1.552 -0.183 476.2 16.1 545.1
C3 -0.679 -0.346 -0.563 425.9 510.6 -373.0
C4 -0.249 -0.379 -2.056 -1116.7 1136.5 175.2
O5 -1.602 0.693 -0.409 -205.6 -117.7 46.2
C6 -2.070 0.713 0.954 -256.7 184.2 -131.7
C7 0.549 0.225 0.046 594.7 2.2 556.5
C8 1.520 -0.677 0.835 -210.9 142.5 -114.3
C9 2.641 -0.172 1.531 -185.3 -44.3 -196.1
C10 2.959 1.160 1.381 475.0 -254.9 398.7
C11 2.194 1.940 0.705 -56.6 949.3 -221.8
C12 0.987 1.689 0.230 -638.4 -494.4 -409.8
H13 -2.365 -2.972 0.062 158.2 163.1 -281.8
H14 -2.722 -1.476 -0.940 78.3 -64.8 -42.3
H15 -1.663 -2.632 -1.725 107.7 -114.4 -179.6
H16 0.357 -0.939 -2.320 1053.6 -906.8 -311.8
H17 0.038 0.712 -2.380 -47.7 -206.8 57.8
H18 -1.097 -0.665 -2.728 6.7 55.1 61.1
H19 -2.336 -0.254 1.348 -51.1 -44.4 -29.8
H20 -2.997 1.468 0.933 207.7 -175.5 32.7
H21 -1.286 1.042 1.562 99.2 95.3 104.7
H22 1.266 -1.734 0.979 10.1 38.1 -37.2
H23 3.272 -0.877 1.989 62.6 -47.4 85.2
H24 3.838 1.533 1.977 -81.4 -24.1 -106.3
H25 2.495 3.295 0.513 -60.5 -408.4 92.9
H26 0.121 2.247 -0.282 212.2 37.0 96.3

Bond to hydrogen, length, relaxed length, force on H away from its neighbour:
C1–H13 1.339 1.086 -354.5
C1–H14 1.141 1.090 -96.8
C1–H15 1.030 1.091 225.2
C4–H16 0.866 1.089 1418.2
C4–H17 1.174 1.087 -219.8
C4–H18 1.119 1.088 -55.8
C6–H19 1.078 1.091 41.6
C6–H20 1.196 1.086 -272.4
C6–H21 1.045 1.091 165.3
C8–H22 1.097 1.079 -43.9
C9–H23 1.051 1.081 106.5
C10–H24 1.126 1.081 -127.8
C11–H25 1.401 1.080 -420.6
C12–H26 1.150 1.081 -184.6

**NC(=O)c1ccc(C2CC2)s1**

Energy above the relaxed shape: 37.9 kJ/mol

atom x y z Fx Fy Fz
N1 -0.742 3.863 0.109 -43.2 -86.3 171.7
C2 -0.368 3.097 -0.965 -115.0 8.0 261.3
O3 -0.167 3.599 -2.012 81.5 105.9 -300.5
C4 -0.285 1.672 -0.727 18.5 -149.7 -86.1
C5 -0.109 0.728 -1.749 -11.9 224.2 92.1
C6 -0.076 -0.550 -1.215 55.3 -294.0 -198.7
C7 -0.209 -0.680 0.129 -45.0 152.3 34.5
C8 -0.221 -1.848 0.992 110.8 -55.7 -62.4
C9 0.580 -3.082 0.580 -82.4 -44.0 -102.0
C10 1.051 -2.249 1.679 35.8 31.6 97.0
S11 -0.427 0.933 0.815 25.4 -71.8 -29.9
H12 -0.933 4.819 -0.040 -2.8 80.1 -43.1
H13 -1.180 3.486 0.961 55.7 7.3 -96.9
H14 -0.005 1.068 -2.784 -3.4 -41.7 44.5
H15 0.082 -1.451 -1.899 -28.3 119.3 116.5
H16 -1.119 -2.059 1.502 -81.6 -7.4 55.4
H17 1.077 -3.048 -0.376 11.8 12.9 2.7
H18 0.102 -4.039 0.770 19.6 18.8 16.2
H19 0.927 -2.639 2.663 4.1 -18.6 49.7
H20 1.933 -1.638 1.569 -5.0 8.6 -22.2

Bond to hydrogen, length, relaxed length, force on H away from its neighbour:
N1–H12 0.986 1.004 84.7
N1–H13 1.030 1.003 -106.6
C5–H14 1.094 1.078 -55.4
C6–H15 1.142 1.079 -167.8
C8–H16 1.054 1.082 97.8
C9–H17 1.078 1.079 3.5
C9–H18 1.086 1.079 -22.3
C10–H19 1.066 1.080 52.2
C10–H20 1.079 1.080 3.0

**CP(C)CC(=C=O)CC(=O)O**

Energy above the relaxed shape: 148.6 kJ/mol

atom x y z Fx Fy Fz
C1 1.542 0.785 2.408 -3.7 1.7 -0.7
P2 1.375 0.013 0.751 8.3 -2.7 -1.0
C3 2.319 1.225 -0.252 -0.3 2.1 1.1
C4 -0.338 0.599 0.357 0.8 11.6 8.5
C5 -0.786 0.131 -1.005 -10.2 41.1 -35.0
C6 -0.962 1.003 -1.974 -115.0 611.0 -670.0
O7 -1.137 1.939 -2.998 123.5 -649.4 711.3
C8 -1.022 -1.327 -1.271 -3.5 -18.8 -6.8
C9 -2.200 -1.884 -0.506 -6.7 -4.0 4.1
O10 -2.919 -1.278 0.241 4.1 2.4 -1.0
O11 -2.354 -3.200 -0.763 4.1 8.2 -1.1
H12 2.571 0.685 2.751 -0.9 -0.8 -1.5
H13 0.899 0.267 3.118 0.1 -0.2 0.8
H14 1.276 1.843 2.393 0.2 -1.1 -0.5
H15 3.385 1.111 -0.057 -1.6 -1.0 0.3
H16 2.148 1.030 -1.310 -0.2 1.0 -1.6
H17 2.025 2.253 -0.028 0.3 -3.1 -1.0
H18 -1.024 0.203 1.109 -2.2 -3.7 -3.8
H19 -0.375 1.689 0.424 -0.9 -2.7 -3.5
H20 -1.193 -1.527 -2.329 0.5 3.4 0.8
H21 -0.146 -1.914 -0.985 2.6 4.4 1.3
H22 -3.113 -3.491 -0.243 0.8 0.5 -1.0

Bond to hydrogen, length, relaxed length, force on H away from its neighbour:
C1–H12 1.089 1.089 -1.2
C1–H13 1.089 1.089 0.6
C1–H14 1.091 1.091 -1.1
C3–H15 1.090 1.090 -1.4
C3–H16 1.089 1.089 1.4
C3–H17 1.092 1.092 -3.2
C4–H18 1.092 1.092 0.1
C4–H19 1.093 1.093 -2.9
C8–H20 1.090 1.090 -1.5
C8–H21 1.093 1.093 0.1
O11–H22 0.965 0.965 -1.3

**Cl/C=C/[C@@H]1C[C@H]1Oc1ccccc1**

Energy above the relaxed shape: 152.7 kJ/mol

atom x y z Fx Fy Fz
Cl1 -3.793 -3.132 0.672 -35.7 -7.8 -13.8
C2 -2.350 -2.312 1.086 93.4 0.3 20.9
C3 -2.280 -0.982 1.277 -177.6 -170.3 -93.7
C4 -1.089 -0.320 1.618 345.4 184.0 118.4
C5 -1.118 1.017 2.430 -89.6 -140.4 -242.2
C6 -0.726 1.068 0.999 -474.3 -160.3 22.1
O7 0.472 1.393 0.659 480.6 159.7 -14.7
C8 1.115 0.907 -0.450 -235.2 -199.1 78.2
C9 0.502 -0.068 -1.231 -307.3 39.7 10.2
C10 1.085 -0.493 -2.404 187.5 -45.4 -10.5
C11 2.428 -0.078 -2.671 -111.2 115.0 74.9
C12 3.070 0.928 -1.805 -533.7 -506.6 -164.1
C13 2.403 1.232 -0.653 224.7 299.0 2.4
H14 -1.488 -2.996 1.171 -52.1 57.3 8.1
H15 -3.195 -0.426 1.068 22.8 10.9 26.2
H16 -0.156 -0.909 1.856 -124.5 43.2 -39.2
H17 -2.065 1.335 2.741 -117.1 57.3 8.6
H18 -0.394 1.145 3.124 216.4 23.9 183.0
H19 -1.487 1.412 0.291 -10.8 -3.1 24.7
H20 -0.610 -0.336 -1.022 215.3 32.5 -25.9
H21 0.560 -1.253 -3.000 45.3 53.1 8.8
H22 2.872 -0.456 -3.584 32.1 22.9 15.6
H23 3.995 1.084 -2.091 433.4 156.5 -57.8
H24 2.883 2.018 -0.080 -27.7 -22.6 59.6

Bond to hydrogen, length, relaxed length, force on H away from its neighbour:
C2–H14 1.104 1.080 -75.6
C3–H15 1.091 1.085 -18.6
C4–H16 1.129 1.080 -133.7
C5–H17 1.046 1.080 126.0
C5–H18 1.011 1.078 283.6
C6–H19 1.095 1.085 -9.4
C9–H20 1.163 1.080 -218.0
C10–H21 1.099 1.081 -63.1
C11–H22 1.083 1.079 -8.0
C12–H23 0.981 1.081 450.5
C13–H24 1.085 1.080 2.8

**CN(CC=O)C(=O)Cc1cccs1**

Energy above the relaxed shape: 417.5 kJ/mol

atom x y z Fx Fy Fz
C1 -0.246 0.095 1.767 -160.0 -591.0 -239.2
N2 0.531 -0.996 0.839 -776.3 1036.3 311.4
C3 1.346 -1.724 1.405 1042.8 -438.5 628.2
C4 0.936 -2.830 2.296 -322.3 -371.9 -14.2
O5 -0.288 -3.123 2.386 318.8 82.6 38.3
C6 0.145 -1.225 -0.330 -435.5 66.4 -366.1
O7 0.559 -2.156 -0.929 190.3 -305.2 -272.1
C8 -1.034 -0.495 -0.967 -261.7 228.5 8.1
C9 -0.756 0.882 -1.578 219.9 -386.0 -2.2
C10 -1.311 2.006 -1.252 382.1 398.9 -408.0
C11 -0.641 3.196 -1.902 165.3 -489.9 27.7
C12 0.532 2.761 -2.532 -88.6 156.8 -81.1
S13 0.655 1.031 -2.605 -39.3 84.1 58.0
H14 0.461 0.413 2.390 243.2 145.4 249.8
H15 -0.678 0.768 1.143 -63.5 219.0 -161.4
H16 -1.096 -0.479 2.224 105.1 47.7 7.6
H17 2.022 -2.047 0.575 35.0 -57.5 121.9
H18 2.003 -1.150 2.297 -82.0 -67.0 -228.8
H19 1.743 -3.586 2.776 -134.4 195.0 -80.1
H20 -1.382 -1.113 -1.806 7.3 -20.2 62.1
H21 -1.991 -0.187 -0.294 215.7 -143.6 -106.3
H22 -2.020 2.206 -0.631 -433.1 51.6 359.1
H23 -1.049 4.119 -1.751 -40.3 241.0 5.8
H24 1.239 3.392 -3.143 -88.4 -82.5 81.4

Bond to hydrogen, length, relaxed length, force on H away from its neighbour:
C1–H14 0.995 1.088 375.9
C1–H15 1.014 1.086 271.6
C1–H16 1.123 1.092 -100.9
C3–H17 1.118 1.090 -52.7
C3–H18 1.248 1.094 -237.6
C4–H19 1.205 1.104 -244.2
C8–H20 1.099 1.087 -38.4
C8–H21 1.210 1.090 -266.3
C10–H22 0.963 1.081 560.9
C11–H23 1.020 1.079 235.0
C12–H24 1.128 1.077 -145.7

**CO/C(COC(F)(F)F)=N/COc1ccccc1**

Energy above the relaxed shape: 83.2 kJ/mol

atom x y z Fx Fy Fz
C1 -2.597 1.975 1.926 318.5 145.4 41.4
O2 -1.947 0.707 2.069 -83.1 -6.6 122.2
C3 -1.585 0.071 0.966 21.9 -9.3 -50.2
C4 -0.973 -1.285 1.322 250.9 238.7 -8.5
O5 -1.496 -2.208 0.476 -136.6 -224.1 -62.4
C6 -0.953 -3.457 0.536 -24.4 121.2 57.4
F7 -1.591 -4.197 -0.312 -66.1 -75.8 -32.3
F8 -0.993 -4.012 1.769 -27.0 33.6 -57.8
F9 0.302 -3.407 0.184 138.7 -23.1 -16.3
N10 -1.755 0.637 -0.156 56.0 -53.5 -101.3
C11 -1.240 0.009 -1.408 -159.0 -73.4 104.9
O12 0.009 -0.624 -1.281 21.6 28.7 -53.4
C13 1.117 0.180 -1.224 -74.7 105.9 124.2
C14 2.344 -0.503 -1.163 -51.1 174.7 -19.2
C15 3.487 0.260 -1.049 121.9 106.1 -6.7
C16 3.486 1.708 -0.981 -365.1 -400.8 -22.9
C17 2.238 2.303 -0.966 -90.6 63.2 25.6
C18 1.008 1.587 -1.000 308.9 -192.7 -104.6
H19 -2.829 2.334 2.938 -2.9 -41.3 -41.1
H20 -1.790 2.677 1.485 -146.4 -80.1 51.0
H21 -3.425 1.950 1.285 -106.2 -22.2 -77.5
H22 -1.109 -1.475 2.362 -46.6 -31.6 67.8
H23 0.143 -1.207 1.144 -97.3 5.2 24.3
H24 -1.292 0.794 -2.164 46.0 -17.2 -2.9
H25 -1.932 -0.822 -1.681 46.7 72.0 5.9
H26 2.339 -1.558 -1.244 13.2 -75.6 -4.4
H27 4.451 -0.260 -1.043 -32.7 24.0 5.7
H28 4.343 2.219 -0.904 279.6 172.7 18.5
H29 2.160 3.390 -0.884 10.4 -27.2 -0.4
H30 0.094 2.086 -1.008 -124.2 63.0 13.3

Bond to hydrogen, length, relaxed length, force on H away from its neighbour:
C1–H19 1.099 1.084 -50.7
C1–H20 1.157 1.087 -170.2
C1–H21 1.047 1.087 131.9
C4–H22 1.066 1.086 77.7
C4–H23 1.133 1.088 -99.3
C11–H24 1.091 1.090 -12.6
C11–H25 1.115 1.087 -84.1
C14–H26 1.058 1.081 75.7
C15–H27 1.095 1.080 -40.1
C16–H28 1.001 1.080 329.0
C17–H29 1.093 1.081 -27.8
C18–H30 1.041 1.080 139.1